## Calculated reaction energies (isolated molecules, 298.15 K, from a machine-learned potential, ±2 kJ/mol)

| reaction | reaction enthalpy (kJ/mol) |
| --- | --- |
| NN=CCCO + chlorine (ClCl) → NN=CC(Cl)CO + hydrogen chloride (Cl) | -124 |
| NN=CCCO + chlorine (ClCl) → NN=CCC(O)Cl + hydrogen chloride (Cl) | -143 |
| NN=CCCO → NN=CCC=O + hydrogen ([H][H]) | 81 |
| NN=CCCO → C=CC=NN + water (O) | 29 |